Calculated effects of one substituent (isolated molecules, 298.15 K, from a machine-learned potential, ±0.02 eV)

Bond dissociation enthalpy:

substituent: molecule, product, bond dissociation enthalpy (eV)
tert-butyl: CC(C)(C)c1cccc(NC(=O)CCN)c1, CC(C)(C)c1c[c]cc(NC(=O)CCN)c1 + [H], 4.852
methyl: Cc1cccc(NC(=O)CCN)c1, Cc1c[c]cc(NC(=O)CCN)c1 + [H], 4.873
isopropyl: CC(C)c1cccc(NC(=O)CCN)c1, CC(C)c1c[c]cc(NC(=O)CCN)c1 + [H], 4.873
amino: NCCC(=O)Nc1cccc(N)c1, NCCC(=O)Nc1c[c]cc(N)c1 + [H], 4.875
vinyl: C=Cc1cccc(NC(=O)CCN)c1, C=Cc1c[c]cc(NC(=O)CCN)c1 + [H], 4.884
hydroxy: NCCC(=O)Nc1cccc(O)c1, NCCC(=O)Nc1c[c]cc(O)c1 + [H], 4.885
carboxy: NCCC(=O)Nc1cccc(C(=O)O)c1, NCCC(=O)Nc1c[c]cc(C(=O)O)c1 + [H], 4.889
nitro: NCCC(=O)Nc1cccc([N+](=O)[O-])c1, NCCC(=O)Nc1c[c]cc([N+](=O)[O-])c1 + [H], 4.906

substituent: molecule, product, bond dissociation enthalpy (eV)
tert-butyl: CC(C)(C)CNCC=O, CC(C)(C)C[N]CC=O + [H], 4.086
ethyl: CCCNCC=O, CCC[N]CC=O + [H], 4.116
benzyl: O=CCNCCc1ccccc1, O=CC[N]CCc1ccccc1 + [H], 4.133
aminomethyl: NCCNCC=O, NCC[N]CC=O + [H], 4.137
phenyl: O=CCNCc1ccccc1, O=CC[N]Cc1ccccc1 + [H], 4.176
acetyl: CC(=O)CNCC=O, CC(=O)C[N]CC=O + [H], 4.205
ethynyl: C#CCNCC=O, C#CC[N]CC=O + [H], 4.227
methylsulfonyl: CS(=O)(=O)CNCC=O, CS(=O)(=O)C[N]CC=O + [H], 4.291

Proton affinity:

substituent: molecule, product, proton affinity (eV)
chloro: NC(Cl)C(=O)NCC=O, [NH3+]C(Cl)C(=O)NCC=O, 9.091
carboxy: NC(C(=O)O)C(=O)NCC=O, [NH3+]C(C(=O)O)C(=O)NCC=O, 9.409
mercapto: NC(S)C(=O)NCC=O, [NH3+]C(S)C(=O)NCC=O, 9.427
ethynyl: C#CC(N)C(=O)NCC=O, C#CC([NH3+])C(=O)NCC=O, 9.516
carbamoyl: NC(=O)C(N)C(=O)NCC=O, NC(=O)C([NH3+])C(=O)NCC=O, 9.568
acetyl: CC(=O)C(N)C(=O)NCC=O, CC(=O)C([NH3+])C(=O)NCC=O, 9.587
vinyl: C=CC(N)C(=O)NCC=O, C=CC([NH3+])C(=O)NCC=O, 9.683
dimethylphosphino: CP(C)C(N)C(=O)NCC=O, CP(C)C([NH3+])C(=O)NCC=O, 9.687